Calculated electron affinities of radicals (gas phase, 298.15 K, from a machine-learned potential, ±2 kJ/mol)

radical,anion,electron affinity (kJ/mol)
CC1[CH]C(=O)N(C(F)(F)F)C1,CC1[CH-]C(=O)N(C(F)(F)F)C1,206
CC1[CH]C(=O)N(CN)C1,CC1[CH-]C(=O)N(CN)C1,162
CC1CC(=O)N(C[NH])C1,CC1CC(=O)N(C[NH-])C1,135
CC1[CH]C(=O)N(Cc2ccccc2)C1,CC1[CH-]C(=O)N(Cc2ccccc2)C1,160
CC1[CH]C(=O)N(O)C1,CC1[CH-]C(=O)N(O)C1,191
CC1CC(=O)N([O])C1,CC1CC(=O)N([O-])C1,153
CC1[CH]C(=O)N([N+](=O)[O-])C1,CC1[CH-]C(=O)N([N+](=O)[O-])C1,240
CC1C[N]C(=O)C1,CC1C[N-]C(=O)C1,248
CC1[CH]C(=O)NC1,CC1[CH-]C(=O)NC1,145